**Computed bonds broken and formed (gas phase, 298.15 K, bond dissociation enthalpies in kcal/mol, ±0.6 kcal/mol)**

CCN(C)C(=O)C[N+](=O)[O-] + C (methane) -> C[N+](=O)[O-] (nitromethane) + CCN(C)C(C)=O: ΔH 0.1 kcal/mol
  broken: N-C in CCN(C)C(=O)C[N+](=O)[O-] 54.8, C-H in C (methane) 104.7
  formed: N-C in C[N+](=O)[O-] (nitromethane) 60.5, C-H in CCN(C)C(C)=O 98.9

CC(=Cc1ccc(C)cc1)c1ccccc1 + F (hydrogen fluoride) -> CF (fluoromethane) + Cc1ccc(C=Cc2ccccc2)cc1: ΔH 13.9 kcal/mol
  broken: C-C in CC(=Cc1ccc(C)cc1)c1ccccc1 91.6, F-H in F (hydrogen fluoride) 136.3
  formed: C-F in CF (fluoromethane) 110.3, C-H in Cc1ccc(C=Cc2ccccc2)cc1 103.7